Bonds broken and formed, calculated (isolated molecules, 298.15 K, bond dissociation enthalpies in kcal/mol, from a machine-learned potential, ±0.6 kcal/mol)

O=C(O)CC(=O)ON=COC(F)(F)F + Cl → O=C(O)Cl + CC(=O)ON=COC(F)(F)F: ΔH 5.9 kcal/mol
  broken: C-C in O=C(O)CC(=O)ON=COC(F)(F)F 85.6, Cl-H in Cl 103.0
  formed: C-Cl in O=C(O)Cl 84.1, C-H in CC(=O)ON=COC(F)(F)F 98.6